Calculated positions (Å) and forces (kJ/mol/Å, ±0.9), a distorted molecule. Atoms in the order of the SMILES, hydrogens last

CC(=O)/C=C/N

Energy above the relaxed shape: 134.9 kJ/mol

Positions:
C1 -0.820 1.184 1.834
C2 -0.046 0.972 0.513
O3 0.343 2.078 0.011
C4 0.069 -0.353 -0.006
C5 0.515 -0.575 -1.317
N6 0.734 -1.641 -1.951
H7 -0.733 2.132 2.222
H8 -0.296 0.413 2.545
H9 -1.815 0.726 1.816
H10 -0.413 -1.210 0.491
H11 1.038 0.410 -1.736
H12 0.244 -2.483 -1.483
H13 0.877 -1.723 -2.874

Forces:
C1 143.2 -531.2 6.4
C2 -72.8 434.4 46.0
O3 -11.7 -303.8 16.6
C4 -16.3 -173.9 -225.5
C5 154.6 786.7 328.5
N6 -200.9 -630.4 303.6
H7 -2.6 196.6 50.9
H8 -66.9 143.8 -67.6
H9 -6.9 62.5 -26.5
H10 26.8 60.7 14.3
H11 -143.6 -194.5 47.8
H12 132.2 147.7 -140.9
H13 65.0 1.2 -353.5

Bond to hydrogen, length, relaxed length, force on H away from its neighbour:
C1–H7 1.028 1.085 200.3
C1–H8 1.172 1.090 -165.5
C1–H9 1.095 1.090 -19.4
C4–H10 1.102 1.083 -52.5
C5–H11 1.191 1.082 -240.7
N6–H12 1.081 1.003 -236.0
N6–H13 0.938 1.000 357.8